# Conformers (computed, gas phase, atoms numbered as in the SMILES, hydrogens last, ±0.004 eV)

## CN(C)[C@]1(S(N)(=O)=O)CCN[C@H](Cl)S1

| conformer | shape | energy above the lowest (eV) |
| --- | --- | --- |
| 1 | C1-N2-C4-S5 71°; N2-C4-S5-N6 60°; C4-S5-N6-H21 -133°; N2 on C4 equatorial; S5 on C4 axial; Cl13 on C12 equatorial | 0.000 |
| 2 | C1-N2-C4-S5 -61°; N2-C4-S5-N6 -173°; C4-S5-N6-H21 -106°; N2 on C4 axial; S5 on C4 equatorial; Cl13 on C12 axial | 0.039 |
| 3 | C1-N2-C4-S5 60°; N2-C4-S5-N6 160°; C4-S5-N6-H21 -101°; N2 on C4 equatorial; S5 on C4 axial; Cl13 on C12 equatorial | 0.069 |
| 4 | C1-N2-C4-S5 -59°; N2-C4-S5-N6 -51°; C4-S5-N6-H21 109°; N2 on C4 axial; S5 on C4 equatorial; Cl13 on C12 axial | 0.113 |
| 5 | C1-N2-C4-S5 73°; N2-C4-S5-N6 66°; C4-S5-N6-H21 103°; hydrogen bond N11-H···O7 2.21 Å | 0.156 |

## CN(C)[C@]1(S)C[C@H]2C[C@H](S)[C@H]21

| conformer | shape | energy above the lowest (eV) |
| --- | --- | --- |
| 1 | C1-N2-C4-S5 -65°; N2-C4-S5-H18 71°; C8-C9-S10-H25 -53° | 0.000 |
| 2 | C1-N2-C4-S5 64°; N2-C4-S5-H18 -79°; C8-C9-S10-H25 -52° | 0.029 |
| 3 | C1-N2-C4-S5 -65°; N2-C4-S5-H18 71°; C8-C9-S10-H25 80° | 0.031 |
| 4 | C1-N2-C4-S5 -61°; N2-C4-S5-H18 -75°; C8-C9-S10-H25 176° | 0.040 |
| 5 | C1-N2-C4-S5 -60°; N2-C4-S5-H18 -78°; C8-C9-S10-H25 77° | 0.063 |

## CN(C)[C@]12[C@@H](C(N)=O)[C@H](Cl)S[C@H]1CCN2/C=N\O

| conformer | shape | energy above the lowest (eV) |
| --- | --- | --- |
| 1 | C1-N2-C4-C5 -177°; C4-C5-C6-N7 -96°; C5-C6-N7-H26 172°; C14-N15-C16-N17 -180°; C16-N17-O18-H35 39°; hydrogen bond N7-H···O18 1.97 Å; hydrogen bond O18-H···N2 1.71 Å | 0.000 |
| 2 | C1-N2-C4-C5 56°; C4-C5-C6-N7 -67°; C5-C6-N7-H26 171°; C14-N15-C16-N17 31°; C16-N17-O18-H35 174°; hydrogen bond N7-H···N2 2.21 Å | 0.057 |
| 3 | C1-N2-C4-C5 56°; C4-C5-C6-N7 -97°; C5-C6-N7-H26 10°; C14-N15-C16-N17 12°; C16-N17-O18-H35 -178° | 0.129 |
| 4 | C1-N2-C4-C5 54°; C4-C5-C6-N7 -90°; C5-C6-N7-H26 16°; C14-N15-C16-N17 25°; C16-N17-O18-H35 177° | 0.161 |

## CN(C)[C@]12[C@@H](C(N)=O)[C@@H](Cl)S[C@H]1CCN2/C=N/O

| conformer | shape | energy above the lowest (eV) |
| --- | --- | --- |
| 1 | C1-N2-C4-C5 -179°; C4-C5-C6-N7 -35°; C5-C6-N7-H26 180°; C14-N15-C16-N17 -1°; C16-N17-O18-H35 -175°; hydrogen bond N7-H···N2 2.05 Å | 0.000 |
| 2 | C1-N2-C4-C5 47°; C4-C5-C6-N7 76°; C5-C6-N7-H26 180°; C14-N15-C16-N17 15°; C16-N17-O18-H35 -179° | 0.010 |
| 3 | C1-N2-C4-C5 -95°; C4-C5-C6-N7 127°; C5-C6-N7-H26 -177°; C14-N15-C16-N17 -1°; C16-N17-O18-H35 180° | 0.116 |
| 4 | C1-N2-C4-C5 -179°; C4-C5-C6-N7 -114°; C5-C6-N7-H26 -179°; C14-N15-C16-N17 4°; C16-N17-O18-H35 179° | 0.190 |